## Reaction enthalpies from bond strengths, computed (gas phase, 298.15 K, bond dissociation enthalpies in kJ/mol, machine-learned potential, ±1.9 kJ/mol)

NC(=O)C1CSCS1 + F → NF + O=CC1CSCS1
Broken: N-C in NC(=O)C1CSCS1 424, F-H in F 570
Formed: N-F in NF 292, C-H in O=CC1CSCS1 378
ΔH = 994 - 670 = 324 kJ/mol

NC1CSCS1 + Cl → NC1CSC(Cl)S1 + [H][H]
Broken: C-H in NC1CSCS1 363, Cl-H in Cl 431
Formed: C-Cl in NC1CSC(Cl)S1 291, H-H in [H][H] 435
ΔH = 794 - 726 = 68 kJ/mol